Calculated geometry (gas phase, Å, at the energy minimum):

25
C7H12N2O4
H 2.30 -0.43 2.03
O 1.05 1.74 -0.50
C 0.83 0.55 -0.59
C -1.86 1.49 -0.62
H 2.50 1.09 1.13
C 1.28 -1.82 -0.01
N 1.51 -0.40 0.09
H -0.81 -0.81 -1.12
H 0.87 -2.09 -0.98
H 3.51 -0.31 0.73
O 0.48 -3.62 1.33
H -3.18 2.67 -1.81
H -0.70 -0.67 1.29
H 0.12 -0.18 -2.50
H -2.00 3.57 -0.86
N -0.51 -1.60 1.64
H 2.24 -2.34 0.07
C -0.29 0.05 -1.52
H -3.40 2.83 -0.04
O -1.76 0.90 0.43
O -1.21 1.11 -1.73
H -1.17 -2.01 2.27
C 0.38 -2.43 1.06
C 2.52 0.01 1.05
C -2.68 2.72 -0.85
SMILES: CC(=O)OCC(=O)N(C)CC(N)=O

37
C12H18BN3O3
C -0.67 -1.52 -0.59
H 0.53 -4.13 -2.61
N 1.75 4.36 0.47
C 0.98 4.48 1.60
H 1.55 3.02 -1.16
C 0.63 -3.42 -1.79
C 0.41 -4.11 -0.44
C 0.69 -3.15 0.73
O -0.88 4.28 3.84
H 1.42 -1.33 -0.16
H 1.10 -0.82 -2.54
H 0.40 -1.06 1.23
H -1.59 4.21 4.48
N -0.03 0.97 -0.92
C 0.52 -1.68 0.34
C -0.69 -0.22 -1.43
H 1.71 -3.30 1.09
H 1.03 -5.00 -0.36
H 1.19 5.23 2.34
N 0.13 2.83 0.45
C -0.63 1.74 0.00
H -1.71 0.06 -1.68
H -0.33 -0.74 -3.59
H 0.97 1.02 -1.01
C -0.39 -2.29 -1.92
H -1.60 -1.75 -0.08
H -2.29 2.19 1.92
H -0.63 -4.45 -0.40
O -2.23 2.69 2.75
H -1.32 -2.67 -2.34
C -0.05 3.57 1.63
O -1.76 1.52 0.40
B -1.12 3.47 2.76
C 1.22 3.37 -0.19
C 0.02 -0.95 -2.58
H 1.64 -3.01 -1.84
H 0.03 -3.39 1.56
SMILES: O=C(N[C@H]1C[C@H]2CCCC[C@H]21)n1cncc1B(O)O